# Electron affinities of radicals (computed, isolated molecules, 298.15 K, ±0.02 eV)

{"radical": "O=C([CH]c1ccccc1)C=CCc1ccccc1", "anion": "O=C(C=CCc1ccccc1)[CH-]c1ccccc1", "electron_affinity_ev": 2.368}
{"radical": "[O]C(=O)CC(=O)C=CCBr", "anion": "O=C([O-])CC(=O)C=CCBr", "electron_affinity_ev": 4.000}
{"radical": "O=C(O)[CH]C(=O)C=CCBr", "anion": "O=C(O)[CH-]C(=O)C=CCBr", "electron_affinity_ev": 3.571}
{"radical": "[O]C(=O)CC(=O)C=CCC(F)(F)F", "anion": "O=C([O-])CC(=O)C=CCC(F)(F)F", "electron_affinity_ev": 4.015}
{"radical": "O=C(O)[CH]C(=O)C=CCC(F)(F)F", "anion": "O=C(O)[CH-]C(=O)C=CCC(F)(F)F", "electron_affinity_ev": 3.601}
{"radical": "[O]C(=O)CC(=O)C=CCC1CC1", "anion": "O=C([O-])CC(=O)C=CCC1CC1", "electron_affinity_ev": 3.785}
{"radical": "O=C(O)[CH]C(=O)C=CCC1CC1", "anion": "O=C(O)[CH-]C(=O)C=CCC1CC1", "electron_affinity_ev": 3.274}
{"radical": "[O]C(=O)CC(=O)C=CCCc1ccccc1", "anion": "O=C([O-])CC(=O)C=CCCc1ccccc1", "electron_affinity_ev": 3.885}
{"radical": "O=C(O)[CH]C(=O)C=CCCc1ccccc1", "anion": "O=C(O)[CH-]C(=O)C=CCCc1ccccc1", "electron_affinity_ev": 3.339}
{"radical": "[O]C(=O)CC(=O)C=CCCl", "anion": "O=C([O-])CC(=O)C=CCCl", "electron_affinity_ev": 3.997}
{"radical": "O=C(O)[CH]C(=O)C=CCCl", "anion": "O=C(O)[CH-]C(=O)C=CCCl", "electron_affinity_ev": 3.527}
{"radical": "[O]C(=O)CC(=O)C=CC[N+](=O)[O-]", "anion": "O=C([O-])CC(=O)C=CC[N+](=O)[O-]", "electron_affinity_ev": 4.167}
{"radical": "O=C(O)[CH]C(=O)C=CC[N+](=O)[O-]", "anion": "O=C(O)[CH-]C(=O)C=CC[N+](=O)[O-]", "electron_affinity_ev": 3.738}
{"radical": "[O]C(=O)CC=CC(=O)CBr", "anion": "O=C([O-])CC=CC(=O)CBr", "electron_affinity_ev": 4.003}
{"radical": "O=C(O)[CH]C=CC(=O)CBr", "anion": "O=C(O)[CH-]C=CC(=O)CBr", "electron_affinity_ev": 2.814}
{"radical": "O=C([CH]Br)C=CCC(=O)O", "anion": "O=C(C=CCC(=O)O)[CH-]Br", "electron_affinity_ev": 3.292}
{"radical": "[O]C(=O)CC=CC(=O)CC1CC1", "anion": "O=C([O-])CC=CC(=O)CC1CC1", "electron_affinity_ev": 3.948}
{"radical": "O=C(O)[CH]C=CC(=O)CC1CC1", "anion": "O=C(O)[CH-]C=CC(=O)CC1CC1", "electron_affinity_ev": 2.677}
{"radical": "[O]C(=O)CC=CC(=O)CCl", "anion": "O=C([O-])CC=CC(=O)CCl", "electron_affinity_ev": 4.025}
{"radical": "O=C(O)[CH]C=CC(=O)CCl", "anion": "O=C(O)[CH-]C=CC(=O)CCl", "electron_affinity_ev": 2.864}
{"radical": "O=C([CH]Cl)C=CCC(=O)O", "anion": "O=C(C=CCC(=O)O)[CH-]Cl", "electron_affinity_ev": 2.279}
{"radical": "[O]C(=O)CC=CC(=O)CO", "anion": "O=C([O-])CC=CC(=O)CO", "electron_affinity_ev": 4.045}
{"radical": "O=C(O)[CH]C=CC(=O)CO", "anion": "O=C(O)[CH-]C=CC(=O)CO", "electron_affinity_ev": 2.922}
{"radical": "O=C([CH]O)C=CCC(=O)O", "anion": "O=C(C=CCC(=O)O)[CH-]O", "electron_affinity_ev": 2.754}
{"radical": "[O]CC(=O)C=CCC(=O)O", "anion": "O=C(O)CC=CC(=O)C[O-]", "electron_affinity_ev": 2.794}
{"radical": "O=C[CH]C(=O)C=CCC(F)(F)F", "anion": "O=C[CH-]C(=O)C=CCC(F)(F)F", "electron_affinity_ev": 3.190}